# Geometry and vibrations of CC(=O)[C@@]1(C(=O)Nc2cn[nH]n2)CCC[C@H](N)CC1, C12H19N5O2, computed (gas phase, Å, at the energy minimum)

Frequencies (harmonic, cm-1): 24, 33, 46, 60, 81, 90, 109, 147, 156, 188, 202, 221, 251, 264, 295, 313, 332, 361, 364, 386, 406, 416, 447, 481, 493, 526, 551, 569, 593, 640, 706, 717, 720, 736, 779, 802, 854, 862, 870, 886, 913, 936, 963, 977, 989, 1007, 1022, 1030, 1056, 1080, 1087, 1102, 1111, 1154, 1160, 1171, 1178, 1194, 1212, 1238, 1250, 1267, 1276, 1288, 1307, 1332, 1346, 1355, 1375, 1378, 1392, 1396, 1398, 1407, 1421, 1431, 1470, 1477, 1482, 1487, 1490, 1501, 1502, 1510, 1536, 1620, 1658, 1746, 1762, 2997, 3010, 3027, 3032, 3036, 3041, 3047, 3074, 3082, 3084, 3101, 3111, 3118, 3165, 3319, 3483, 3570, 3608, 3690
Zero-point energy: 8.742 eV
Entropy at 298.15 K (vibrations below 60 cm^-1 counted as 60): 577.4 J/(mol K)
Rotational constants (GHz): 0.651, 0.211, 0.192

38
C12H19N5O2
C 0.226 2.218 -2.288
H 4.919 -3.546 -2.501
C 0.118 0.608 -0.249
H 0.897 -3.231 -2.680
N 2.929 -3.788 -2.840
C 0.657 0.467 1.185
H 0.023 1.350 -2.916
H -0.960 -0.271 3.239
H -4.341 -0.257 2.249
C 0.801 1.790 -0.962
H -1.653 1.820 -0.122
N 3.789 -2.066 -1.675
C 0.519 -0.644 -1.046
H -3.171 -0.321 0.185
N 3.995 -3.184 -2.359
O -0.279 -1.385 -1.586
H -0.281 2.330 1.782
N -3.494 -0.132 2.790
C -1.405 0.773 -0.321
H 0.925 2.887 -2.779
C -2.482 0.563 1.996
C 1.919 -3.010 -2.446
C -1.249 0.722 2.874
H 0.697 1.575 3.009
H 1.721 0.696 1.168
O 1.782 2.327 -0.497
H -1.719 0.561 -1.341
H -1.716 -1.070 0.792
H -3.165 -1.061 3.025
H 0.559 -0.575 1.500
C -2.205 -0.104 0.646
H -0.722 2.732 -2.134
N 1.867 -0.854 -1.097
H 2.487 -0.202 -0.643
H -1.544 1.297 3.753
H -2.881 1.562 1.788
C 2.466 -1.940 -1.721
C -0.027 1.362 2.222